# Acidities, calculated (gas phase, 298.15 K, from a machine-learned potential, ±0.6 kcal/mol)

## C#CCC=CSC(C=C)c1ccc(F)cc1

{"ion_formed": "[C-]#CCC=CSC(C=C)c1ccc(F)cc1", "atom": "C", "deprotonation_enthalpy_kcal_per_mol": 372.0}

## C#CCC=CSC(F)C=C

{"ion_formed": "[C-]#CCC=CSC(F)C=C", "atom": "C", "deprotonation_enthalpy_kcal_per_mol": 373.8}